Fish of single atoms of H, H14, calculated

Start (Å):
H 2.09 0.33 -0.14
H 1.11 0.98 -0.00
H -0.01 1.36 0.08
H -0.74 0.92 -0.02
H -1.34 0.21 0.09
H -2.32 -0.50 0.06
H -2.99 -1.08 0.07
H -2.95 0.00 -0.06
H -2.89 1.12 0.01
H -2.34 0.49 0.03
H -0.68 -0.82 -0.01
H 0.17 -1.44 -0.01
H 1.12 -1.00 0.02
H 2.05 -0.52 -0.05

Relaxed: 7 H2
Energy released: 1327 kJ/mol, ±2%

* * *

House of single atoms of H, H16

Start (Å):
H -2.58 -0.05 0.08
H -1.31 0.01 -0.09
H -0.07 -0.02 -0.02
H 1.14 -0.11 -0.04
H 2.30 0.08 0.04
H 2.54 0.90 -0.11
H 2.49 2.18 0.01
H 2.55 3.35 -0.06
H 1.79 4.06 -0.01
H 1.00 5.04 -0.04
H 0.08 5.87 0.02
H -0.82 5.31 0.00
H -1.57 4.53 -0.00
H -2.47 3.55 -0.03
H -2.54 2.44 -0.04
H -2.50 1.25 -0.13

Relaxed: 8 H2
Energy released: 306 kcal/mol, ±2%

* * *

Pair of linked rings of single atoms of H and N, H12N12

Start (Å):
H 1.96 0.03 -0.04
H 1.54 1.01 0.05
H 0.87 1.73 -0.08
H 0.05 1.86 0.05
N -0.98 1.73 -0.10
H -1.64 0.86 -0.08
N -1.92 -0.08 -0.01
H -1.66 -0.80 -0.09
N -1.00 -1.75 -0.00
H -0.05 -1.92 0.00
H 1.01 -1.60 -0.05
N 1.70 -0.96 -0.06
N 3.94 -0.02 0.08
N 3.70 -0.02 0.94
H 2.93 0.04 1.64
H 2.02 -0.05 1.89
N 1.02 0.12 1.68
N 0.25 0.17 1.07
N 0.05 0.04 0.02
H 0.35 0.01 -0.89
N 1.04 -0.02 -1.64
H 2.16 0.08 -1.90
N 3.00 -0.06 -1.66
N 3.70 0.01 -0.95

Relaxed: H4N2, H3N2, HN4, HN3, H2 (hydrogen) and HN
Energy released: 58.3 eV, ±2%

Heated to 2200 K, 1.5 ps at each temperature: H4N2, H3N2, HN3, H2, HN and 3 other small pieces

* * *

Snake of single atoms of C and O, C5O7

Start (Å):
O (-0.01, 0.03, 0.02); O (0.70, 1.08, -0.04); C (1.54, 1.63, -0.08); O (2.58, 0.86, -0.06); C (3.29, -0.28, 0.10); C (4.01, -1.24, 0.03); O (5.06, -1.64, 0.10); O (5.79, -0.79, 0.06); O (6.58, 0.26, 0.05); C (7.27, 1.35, -0.11); O (8.30, 1.53, -0.06); C (9.09, 0.57, -0.04)

Relaxed: C3O4, 2 CO (carbon monoxide) and O
Energy released: 2740 kJ/mol, ±2%

Heated to 2200 K, 1.5 ps at each temperature: 2 CO2 (carbon dioxide) and 3 CO (carbon monoxide)

* * *

Star of single atoms of H, H20

Start (Å):
H (-0.27, 2.37, -0.06); H (-0.66, 1.46, 0.03); H (-0.80, 0.58, 0.08); H (-1.11, -0.29, 0.01); H (-1.40, -1.20, 0.00); H (-1.64, -2.08, -0.09); H (-0.86, -1.90, -0.02); H (-0.04, -1.23, -0.04); H (0.66, -0.68, 0.09); H (1.36, -0.23, 0.07); H (2.09, 0.33, 0.07); H (2.90, 0.79, -0.05); H (1.35, 0.95, -0.10); H (0.43, 0.96, -0.02); H (-1.44, 0.98, 0.05); H (-2.23, 0.87, -0.01); H (-2.08, 0.47, -0.09); H (0.78, -1.69, -0.02); H (1.51, -2.28, -0.01); H (1.40, -1.07, 0.03)

Relaxed: 10 H2 (hydrogen)
Energy released: 29.6 eV, ±2%

Relaxed positions (Å):
H (0.05, 5.00, 0.03); H (-0.59, 4.63, 0.05); H (-1.56, 1.83, 0.35); H (-2.95, -0.90, 0.17); H (-3.29, -1.55, 0.05); H (-3.12, -4.67, -0.15); H (-2.44, -4.38, -0.09); H (-0.20, -1.56, 0.09); H (0.54, -1.46, 0.04); H (3.33, -0.91, 0.10); H (5.39, 1.13, 0.08); H (5.50, 1.86, 0.05); H (2.48, 2.01, -0.23); H (1.75, 1.88, -0.23); H (-2.28, 1.94, 0.22); H (-5.26, 1.74, -0.09); H (-5.09, 1.02, -0.20); H (1.88, -4.12, -0.14); H (2.29, -4.73, -0.22); H (3.56, -1.61, 0.04)

* * *

Stick-man of single atoms of O, O19

Start (Å):
O (1.41, 0.01, 0.08); O (0.67, 1.23, 0.11); O (-0.68, 1.12, 0.03); O (-1.33, -0.04, -0.03); O (-0.58, -1.22, 0.04); O (0.76, -1.19, 0.02); O (-0.03, -2.80, -0.01); O (0.13, -4.10, -0.02); O (-0.01, -5.47, -0.12); O (-3.20, -2.51, -0.03); O (-1.91, -2.65, -0.05); O (1.92, -1.71, 0.00); O (3.27, -1.09, -0.02); O (-2.37, -9.08, 0.03); O (-1.66, -7.96, -0.06); O (-0.91, -6.90, 0.04); O (0.91, -7.00, -0.02); O (1.69, -8.02, -0.12); O (2.34, -9.07, 0.05)

Relaxed: 3 O3 and 5 O2 (oxygen)
Energy released: 743 kcal/mol, ±2%